Calculated reaction energies (isolated molecules, 298.15 K, ±0.6 kcal/mol)

{"reaction": "O=C1CC(Br)CCN1Br + ClCl = O=C1CC(Cl)(Br)CCN1Br + Cl", "heat_of_reaction_kcal_per_mol": -27.2}
{"reaction": "O=C1CC(Br)CCN1Br + ClCl = O=C1C(Cl)C(Br)CCN1Br + Cl", "heat_of_reaction_kcal_per_mol": -26.2}
{"reaction": "O=C1CC(Br)CCN1Br + N = NC1CCN(Br)C(=O)C1 + Br", "heat_of_reaction_kcal_per_mol": 3.5}
{"reaction": "O=C1CC(Br)CCN1Br = O=C1C=CCCN1Br + Br", "heat_of_reaction_kcal_per_mol": 15.1}